Acidities of CCCNC(=O)OC (calculated, isolated molecules, 298.15 K, from a machine-learned potential, ±0.02 eV)

| ion formed | atom | deprotonation enthalpy (eV) |
| --- | --- | --- |
| CCC[N-]C(=O)OC | N | 15.640 |